A distorted molecule, computed forces (eV/Å, ±0.009) and positions (Å). Atoms in the order of the SMILES, hydrogens last

## OCCC[C@@H](CO)[C@H]1CO1

Energy above the relaxed shape: 1.830 eV

atom Fx Fy Fz x y z
O1 0.747 -0.668 -0.358 2.413 2.438 0.841
C2 -2.695 2.183 2.473 1.875 2.311 -0.484
C3 -1.035 -2.030 -0.841 0.626 1.471 -0.506
C4 -1.535 0.114 1.694 0.974 -0.037 -0.258
C5 1.142 2.798 -1.874 -0.320 -0.986 -0.294
C6 2.349 -1.008 3.320 0.105 -2.370 -0.084
O7 0.432 -2.630 -1.925 -0.835 -3.320 -0.276
C8 9.237 -3.593 4.637 -1.374 -0.522 0.668
C9 -8.659 6.264 -3.600 -2.490 0.078 0.387
O10 -0.973 -1.958 0.267 -2.556 -1.265 0.675
H11 -0.331 0.114 -0.133 1.789 2.857 1.428
H12 0.626 0.163 -0.581 1.498 3.304 -0.748
H13 1.302 -0.678 -1.116 2.640 1.991 -1.106
H14 0.225 0.599 1.130 0.201 1.449 -1.560
H15 1.587 -0.568 -1.282 -0.199 1.848 0.230
H16 -0.047 -0.260 -0.730 1.397 -0.080 0.774
H17 -0.190 0.293 0.100 1.713 -0.426 -0.968
H18 -0.027 -0.260 0.664 -0.703 -0.871 -1.340
H19 -0.441 0.229 -0.130 1.005 -2.635 -0.660
H20 -0.147 0.954 -1.535 0.450 -2.541 1.030
H21 -2.095 0.966 0.753 -1.674 -3.045 -0.024
H22 -1.170 0.045 -2.283 -0.882 -0.433 1.762
H23 0.913 -0.522 -0.326 -3.079 0.735 1.075
H24 0.786 -0.545 1.678 -2.787 0.361 -0.700